**Torsional profiles of NC(=O)C1=CCCC1 (calculated, gas phase, the rest relaxed at each angle, atoms numbered as in the SMILES, hydrogens last, ±0.1 kcal/mol)**

N1-C2-C4-C5 angle (degrees)	energy (kcal/mol)
0	0.2
30	0.1
60	1.5
90	3.6
120	3.2
150	0.9
180	0.2
210	0.9
240	3.2
270	3.6
300	1.5
330	0.1